## Geometry of C(=C/[C@@H]1CCNC1)/NC[C@@H]1CCCCN1, C12H23N3, computed (isolated molecules, Å, at the energy minimum)

38
C(=C/[C@@H]1CCNC1)/NC[C@@H]1CCCCN1 C12H23N3
H 0.4948 2.2020 0.5711
N 0.5737 -3.6879 -2.0259
H 0.6944 -4.1225 0.8990
C -0.4898 1.9209 0.9849
C -1.5329 4.0330 0.1071
H 0.9540 -5.5075 -1.0268
H 2.8861 -1.1525 -0.0109
H 0.4049 1.5899 2.9057
H -1.9902 1.2966 -1.9416
H -0.5915 4.3964 -0.3152
H -0.6514 3.7696 2.0690
C -1.4609 1.9296 -1.2299
N 0.2877 -0.2589 1.9614
H -1.2176 0.9210 2.7360
C -0.2653 1.0605 2.2242
H -0.0439 -2.1185 0.0670
H -0.5000 2.2158 -1.6863
H 2.2147 0.4325 1.6204
H -2.4007 3.7583 -1.8566
H 2.3866 -3.7290 0.6388
C 1.8640 -1.1985 0.3457
C 1.5029 -0.3142 1.2876
H -2.1764 2.9148 1.8296
C -1.2365 3.1963 1.3466
C 1.0231 -2.3281 -1.7568
C 1.3878 -4.5153 -1.1346
H 2.4147 -4.6296 -1.5056
H -0.7552 0.3223 -0.2215
H 0.6993 -3.9452 -2.9954
H 0.3632 -1.5937 -2.2174
H -3.2415 2.9047 -0.5622
N -1.2632 1.1698 0.0026
C -2.2564 3.1901 -0.9369
H -2.1234 4.9107 0.3723
C 1.4007 -3.7171 0.1777
C 0.9968 -2.2716 -0.2268
H 2.0497 -2.1404 -2.1070
H -0.4022 -0.9043 1.6107

Rotational constants (GHz): 1.180, 0.266, 0.230